# Geometry, calculated (isolated molecules, Å, at the energy minimum)

## COC[C@H]1C=C(C(C)(C)C)C1, C10H18O

Rotational constants (GHz): 2.622, 0.467, 0.457

29
C10H18O
C -3.6619 -2.6106 -1.1050
O -3.1161 -1.5723 -0.3285
C -1.7789 -1.8422 0.0324
C -1.2563 -0.6922 0.8522
C 0.2319 -0.7145 1.1384
C 0.4858 0.4044 0.4390
C 1.7106 1.2072 0.1381
C 1.5118 2.6331 0.6588
C 2.9249 0.5752 0.8095
C 1.9187 1.2505 -1.3781
C -0.9680 0.6138 0.0485
H -4.6861 -2.3381 -1.3427
H -3.1010 -2.7474 -2.0351
H -3.6605 -3.5578 -0.5560
H -1.7269 -2.7789 0.6035
H -1.1606 -1.9658 -0.8676
H -1.8969 -0.5391 1.7222
H 0.8537 -1.3919 1.7087
H 0.6470 3.1023 0.1890
H 2.3900 3.2410 0.4371
H 1.3563 2.6337 1.7379
H 3.0811 -0.4434 0.4524
H 3.8231 1.1541 0.5914
H 2.7956 0.5408 1.8917
H 2.0707 0.2471 -1.7762
H 1.0550 1.6892 -1.8784
H 2.7947 1.8536 -1.6210
H -1.1988 0.5387 -1.0149
H -1.4391 1.5096 0.4526

## COC[C@H]1C=C(CC(=O)O)C1, C8H12O3

Rotational constants (GHz): 1.680, 0.809, 0.604

23
C8H12O3
C 0.3571 2.3109 1.6854
O -0.0391 1.2510 0.8408
C -1.4003 0.9033 1.0097
C -1.6960 -0.3084 0.1504
C -1.1369 -0.2126 -1.2541
C -0.2042 -1.1541 -1.0486
C 0.9980 -1.5908 -1.7981
C 2.3013 -1.0017 -1.2566
O 3.3700 -1.4742 -1.5287
O 2.2105 0.0947 -0.4903
C -0.6823 -1.4810 0.3545
H -0.2250 3.2124 1.4782
H 1.4069 2.5043 1.4870
H 0.2304 2.0401 2.7368
H -1.5950 0.6776 2.0649
H -2.0353 1.7483 0.7190
H -2.7491 -0.5756 0.2474
H -1.3530 0.4481 -2.0831
H 0.9320 -1.2744 -2.8406
H 1.1248 -2.6719 -1.7925
H 1.2902 0.3445 -0.2978
H 0.0389 -1.3283 1.1573
H -1.1439 -2.4622 0.4588

## COC[C@H]1C=C(CCO)C1, C8H14O2

Rotational constants (GHz): 1.796, 1.083, 0.775

24
C8H14O2
C -1.0303 -1.8628 -2.0491
O -0.7564 -0.9178 -1.0386
C -1.8755 -0.0934 -0.7690
C -1.4901 0.9620 0.2462
C -0.7358 0.4422 1.4522
C 0.4190 1.0333 1.1049
C 1.8358 0.8874 1.5416
C 2.3501 -0.4845 1.0951
O 2.1481 -0.7146 -0.2847
C -0.1742 1.7262 -0.1056
H -1.8393 -2.5343 -1.7486
H -1.3115 -1.3672 -2.9827
H -0.1236 -2.4395 -2.2075
H -2.2099 0.3839 -1.6984
H -2.7005 -0.7094 -0.3900
H -2.3582 1.5940 0.4439
H -1.0158 -0.2399 2.2442
H 2.4473 1.6705 1.0929
H 1.9274 0.9638 2.6272
H 3.4225 -0.5603 1.2681
H 1.8538 -1.2577 1.6902
H 1.1956 -0.7527 -0.4439
H -0.2465 2.8107 -0.0232
H 0.2682 1.4601 -1.0652

## COC[C@H]1C=C(CF)C1, C7H11FO

Rotational constants (GHz): 4.093, 0.672, 0.631

20
C7H11FO
C -0.4282 -3.0902 -1.4594
O 0.0116 -2.2563 -0.4138
C 0.3703 -0.9776 -0.8865
C 0.8190 -0.1443 0.2854
C 1.0426 1.3275 -0.0020
C 0.0650 1.7329 0.8216
C -0.4441 3.0608 1.2313
F -1.8158 3.1353 1.0031
C -0.3197 0.3297 1.2440
H 0.3596 -3.2363 -2.2052
H -0.6895 -4.0498 -1.0235
H -1.3068 -2.6696 -1.9581
H 1.1737 -1.0625 -1.6304
H -0.4887 -0.4977 -1.3754
H 1.6403 -0.6428 0.8015
H 1.7450 1.8527 -0.6350
H 0.0343 3.8575 0.6631
H -0.2902 3.2321 2.2973
H -0.1631 0.0944 2.2961
H -1.3152 0.0042 0.9459

## COC[C@H]1C=C(OC(C)=O)C1, C8H12O3

Rotational constants (GHz): 3.826, 0.416, 0.399

23
C8H12O3
C -2.5321 2.6981 2.0844
O -1.7459 2.4216 0.9501
C -0.6787 1.5522 1.2569
C 0.1223 1.3092 0.0050
C 1.1845 0.2263 0.1121
C 0.5569 -0.5314 -0.7964
O 0.7422 -1.7383 -1.4123
C 1.8331 -2.4839 -1.0701
C 1.8641 -3.7461 -1.8747
O 2.6324 -2.1480 -0.2435
C -0.5815 0.4040 -1.0592
H -1.9451 3.2009 2.8595
H -2.9533 1.7807 2.5076
H -3.3417 3.3498 1.7693
H -0.0445 1.9937 2.0366
H -1.0636 0.5976 1.6414
H 0.4719 2.2570 -0.4053
H 2.0831 0.1239 0.6939
H 1.9323 -3.5009 -2.9325
H 0.9404 -4.3005 -1.7234
H 2.7166 -4.3431 -1.5732
H -0.6241 0.8240 -2.0625
H -1.5694 0.0532 -0.7636

## COC[C@H]1C=C(c2ccc(Cl)cc2)C1, C12H13ClO

Rotational constants (GHz): 2.526, 0.190, 0.183

27
C12H13ClO
C -2.1673 4.3411 0.1352
O -1.9299 3.1008 0.7570
C -1.9072 2.0465 -0.1790
C -1.6659 0.7556 0.5596
C -1.3884 -0.4561 -0.3048
C -0.1341 -0.6211 0.1606
C 0.9417 -1.5698 -0.0857
C 2.1444 -1.4558 0.6132
C 3.1851 -2.3519 0.4003
C 3.0168 -3.3725 -0.5235
Cl 4.3022 -4.5000 -0.7920
C 1.8297 -3.5082 -1.2367
C 0.8012 -2.6076 -1.0139
C -0.2164 0.5621 1.1050
H -2.1475 5.1031 0.9088
H -1.3970 4.5646 -0.6096
H -3.1439 4.3543 -0.3589
H -1.1082 2.2092 -0.9155
H -2.8600 2.0050 -0.7235
H -2.4383 0.6169 1.3176
H -1.9933 -0.9877 -1.0269
H 2.2666 -0.6574 1.3328
H 4.1151 -2.2642 0.9421
H 1.7221 -4.3103 -1.9515
H -0.1241 -2.7097 -1.5644
H -0.1575 0.3187 2.1655
H 0.4540 1.3943 0.8883